Calculated forces (±9 meV/Å), one bond to hydrogen stretched or pressed. Atoms in the order of the SMILES, hydrogens last

molecule	bond	relaxed length (Å)	length (Å)	force on H, away from its neighbour (meV/Å)	energy above the relaxed shape (meV)
[SiH3][C@H]1C[C@H]1C1CCC1	C2–H12	1.084	0.952	6620	382
O[C@H](CC(F)F)[C@H](O)c1ccco1	C11–H22	1.076	1.399	-5004	1084
CC(=O)O[C@H]1CC[C@H]1CF	C6–H15	1.088	1.197	-2657	161
C=CCC(=C=O)CC=C	C2–H12	1.085	0.997	3842	154